Geometry and vibrations, calculated (gas phase, Å, at the energy minimum)

**O=C(N[C@]12CCC[C@H]3NCCCC[C@@]31CC2)c1cnc[nH]1, C16H24N4O**

45
C16H24N4O
H 1.5497 -0.5430 -3.1535
N -1.0769 4.9708 2.5156
H 0.0741 1.1029 -1.8337
C 1.9214 0.1669 -2.4124
H -1.0246 -2.4171 -1.5565
H -2.2250 -0.9770 1.8107
H -2.9428 -0.8648 -1.0259
H -2.0195 0.4971 -1.6806
H 3.9864 -2.0431 -0.7270
H 3.5762 -2.3802 -2.4074
H 3.4066 0.2071 -0.8721
C 0.1623 -0.7480 -0.7430
C 0.8374 0.4720 -1.3740
H 0.3333 3.5140 1.8479
C 3.2438 -1.8496 -1.5138
H -3.8345 3.4556 2.0060
H -0.6342 -2.7094 2.6281
C -1.9459 -0.4540 -1.1577
C -0.8427 -1.3615 -1.7501
H 0.0496 -3.4344 0.3173
H -1.9972 -2.2277 0.6087
H 2.1354 1.0968 -2.9422
H -3.0278 5.7239 2.9176
H 2.0077 -3.3537 -0.9458
H -0.1005 1.4245 0.7768
C -0.2986 -1.9975 1.8735
N 1.9257 -2.3736 -1.1776
C -0.7052 3.7610 1.9906
H 1.3119 1.0790 -0.5921
C 1.2092 -1.6754 -0.1107
C -1.4915 -1.4151 1.1355
O -3.2215 1.2331 1.0792
H 1.9040 -1.0492 0.4710
C -2.0727 1.6543 1.1618
C -2.3931 4.9333 2.5581
C 0.6184 -2.6786 0.8694
N -2.8804 3.7640 2.0883
H 4.0614 -0.1196 -2.4532
H -0.6014 -1.2394 -2.8033
C 3.2215 -0.3471 -1.7953
C -1.0868 -0.3415 0.1194
C -1.8118 2.9933 1.7162
H 1.4408 -3.1961 1.3684
N -0.9876 0.9547 0.7671
H 0.2456 -1.2075 2.4006

Vibrational wavenumbers, cm⁻¹: 30, 40, 47, 76, 96, 125, 153, 161, 188, 199, 204, 261, 274, 281, 302, 321, 337, 361, 385, 396, 410, 442, 479, 498, 516, 522, 550, 601, 608, 641, 647, 691, 711, 731, 762, 777, 805, 831, 844, 855, 860, 862, 910, 913, 919, 938, 939, 947, 959, 965, 972, 1007, 1027, 1038, 1052, 1078, 1089, 1095, 1102, 1114, 1117, 1144, 1150, 1168, 1192, 1195, 1202, 1204, 1225, 1236, 1239, 1251, 1267, 1270, 1273, 1281, 1299, 1318, 1328, 1340, 1347, 1365, 1375, 1377, 1382, 1389, 1392, 1395, 1402, 1410, 1457, 1481, 1484, 1486, 1492, 1492, 1496, 1501, 1506, 1508, 1512, 1521, 1539, 1604, 1714, 2937, 2954, 2980, 3011, 3021, 3031, 3038, 3041, 3054, 3065, 3067, 3076, 3080, 3082, 3085, 3086, 3107, 3128, 3145, 3243, 3267, 3537, 3646, 3649
Zero-point energy: 248.2 kcal/mol
Entropy at 298.15 K (vibrations below 60 cm^-1 counted as 60): 570.0 J/(mol K)
Rotational constants (GHz): 0.584, 0.182, 0.163

**O=C(N[C@]12CCC[C@@H]3NCCCC[C@]31CC2)c1cnc[nH]1, C16H24N4O**

45
C16H24N4O
H 2.4362 1.9032 0.0068
C 2.3754 -3.0593 -1.0655
C -3.1968 1.5427 0.6053
C -0.7901 -0.0006 1.3874
H 1.2532 -0.8067 1.5789
C -2.8690 -1.0588 0.9084
C 4.1556 -3.3992 -2.1904
C 1.2970 1.3685 1.8190
H 1.0578 2.9463 0.3245
C -0.1255 1.3147 -1.8908
H -1.0774 -0.6650 -1.6370
H 4.9982 -3.8578 -2.6772
N 3.2405 -4.0353 -1.4879
H -2.9665 -1.1000 -0.1773
H -4.5841 0.1175 1.3416
C 0.5384 1.0506 -0.5225
C 2.7799 -1.8275 -1.5223
H 1.5160 -3.2992 -0.4616
H -0.4645 2.3408 -2.0095
N -1.4501 -1.2863 1.2622
C 2.3002 -0.4390 -1.4125
N 1.1856 -0.2663 -0.6785
C -1.2705 0.3773 -1.3973
H -1.3320 0.6110 2.1151
H -3.4412 -1.8977 1.3036
C 0.6271 -0.0158 1.9820
C -3.5022 0.2561 1.4074
H -1.3635 2.4997 1.3055
H 0.4513 1.0152 -2.7604
H -1.4106 -1.7621 2.1565
H 0.7192 2.0785 2.4153
N 3.9205 -2.0695 -2.2396
H -3.6440 1.4065 -0.3811
C 1.4080 1.9137 0.3610
C -0.8620 0.7940 0.0629
H 0.7022 -1.0872 -0.3520
H -3.7533 2.3610 1.0665
H -3.2887 0.3923 2.4707
C -1.7354 2.0096 0.4036
H 0.5318 -0.2163 3.0521
H 2.2865 1.3297 2.2722
O 2.9179 0.4727 -1.9573
H -1.7353 2.7610 -0.3874
H 4.4456 -1.3428 -2.6961
H -2.2814 0.6293 -1.7044

Vibrational wavenumbers, cm⁻¹: 34, 41, 49, 93, 112, 148, 161, 192, 206, 209, 240, 256, 272, 297, 322, 347, 368, 412, 421, 442, 455, 481, 509, 516, 542, 567, 575, 603, 608, 647, 676, 693, 710, 765, 780, 785, 807, 830, 845, 851, 859, 866, 870, 890, 907, 913, 932, 939, 953, 966, 978, 1005, 1023, 1023, 1029, 1054, 1068, 1092, 1099, 1114, 1125, 1135, 1146, 1155, 1176, 1185, 1204, 1208, 1218, 1225, 1231, 1239, 1255, 1270, 1273, 1283, 1290, 1302, 1329, 1340, 1349, 1353, 1363, 1373, 1375, 1389, 1390, 1394, 1419, 1435, 1456, 1479, 1488, 1491, 1492, 1500, 1503, 1506, 1508, 1513, 1522, 1525, 1547, 1606, 1708, 2991, 3025, 3031, 3035, 3039, 3041, 3048, 3059, 3065, 3074, 3086, 3088, 3090, 3095, 3096, 3119, 3124, 3144, 3158, 3240, 3267, 3493, 3596, 3646
Zero-point energy: 249.3 kcal/mol
Entropy at 298.15 K (vibrations below 60 cm^-1 counted as 60): 554.1 J/(mol K)
Rotational constants (GHz): 0.612, 0.203, 0.186

**O=C(N[C@]12CCC[C@@H]3NCCCC[C@@]31CC2)c1cnc[nH]1, C16H24N4O**

45
C16H24N4O
H -0.3640 2.7307 -2.3169
C -0.9839 0.5957 -0.6208
H -1.8683 -2.2567 -2.3788
C -0.9750 -0.4213 -1.7772
H -3.1517 0.9586 -0.8631
H -3.0045 -1.1460 -1.6190
H 1.7030 1.6148 -3.7462
H -1.9414 -1.6771 1.8851
H 2.2032 -0.0542 -1.9870
N -0.1376 0.0544 1.7802
H -3.1392 -0.9507 0.8328
C 2.1807 0.3485 3.7741
C -1.9876 -1.5464 -1.5620
N 0.3239 -1.0210 -2.0624
H 1.1282 0.9029 -0.3817
C 0.5102 2.1454 -2.0214
H -2.2211 2.4667 -0.8670
C -1.2571 0.0721 0.8470
C -2.1573 1.3067 1.0641
C 0.8969 1.1753 -3.1569
H 0.1588 2.2762 0.0865
H 1.7735 -0.7266 -3.5450
H -0.7939 -2.6273 -0.1238
H 1.3192 2.8644 -1.8817
H 3.2674 -2.0047 1.9924
N 3.3848 0.1044 4.3785
H -0.1249 0.7728 2.4834
H -3.0698 1.1441 1.6344
N 3.1198 -1.2800 2.6743
H 0.0664 1.0427 -3.8503
H 1.5235 1.1189 4.1408
C -1.8013 -2.2261 -0.2141
C -2.2682 1.4555 -0.4665
H 4.8741 -1.3361 3.8863
C 1.9932 -0.5016 2.7099
H 0.6836 -1.4364 -1.2132
C 0.9525 -0.7297 1.6954
C 1.3681 -0.1913 -2.6826
H -1.6051 2.1387 1.5014
C 0.2522 1.4883 -0.6657
O 1.1185 -1.5942 0.8363
C 3.9191 -0.8825 3.6881
H -2.4944 -3.0637 -0.1202
C -2.0833 -1.2275 0.9013
H -1.2913 0.1233 -2.6689

Vibrational wavenumbers, cm⁻¹: 25, 44, 56, 81, 93, 118, 155, 182, 192, 197, 232, 248, 254, 301, 309, 316, 340, 360, 397, 420, 440, 459, 486, 495, 517, 528, 584, 590, 606, 647, 670, 689, 690, 760, 765, 776, 795, 825, 838, 846, 862, 864, 885, 902, 904, 928, 938, 948, 964, 976, 983, 1007, 1015, 1028, 1043, 1068, 1088, 1096, 1102, 1115, 1130, 1139, 1150, 1168, 1184, 1196, 1208, 1210, 1230, 1239, 1246, 1251, 1268, 1273, 1280, 1289, 1292, 1315, 1330, 1334, 1351, 1356, 1374, 1376, 1381, 1384, 1393, 1396, 1400, 1410, 1457, 1478, 1480, 1487, 1491, 1492, 1493, 1503, 1508, 1517, 1536, 1549, 1549, 1606, 1705, 2995, 3020, 3021, 3025, 3027, 3034, 3048, 3051, 3056, 3056, 3064, 3068, 3078, 3082, 3093, 3098, 3112, 3120, 3127, 3243, 3267, 3536, 3627, 3645
Zero-point energy: 248.7 kcal/mol
Entropy at 298.15 K (vibrations below 60 cm^-1 counted as 60): 565.6 J/(mol K)
Rotational constants (GHz): 0.502, 0.225, 0.206

**CC(C)c1cc(CN)nc(O)n1, C8H13N3O**

25
C8H13N3O
H -0.9010 2.6256 -1.7224
C 1.2871 0.9984 1.0135
H 0.9998 1.3137 -2.8520
H 2.4483 1.6792 2.2907
H -0.9579 -1.5061 3.7191
H 1.1584 -2.8017 2.1813
O 2.0974 1.9754 1.4441
C -0.3139 -0.9069 0.1433
H -0.1785 0.6631 -4.0017
C -0.1038 0.2550 -0.5959
H -0.9759 -1.6825 -0.2129
C -0.7636 0.4841 -1.9294
H 0.6285 -1.3128 3.9800
H -0.5589 -2.8998 1.8382
H -2.3348 1.7695 -1.1499
C 0.2934 0.5047 -3.0326
C -1.5630 1.7842 -1.9189
H 0.8470 -0.4331 -3.0690
N -0.0615 -1.9682 3.6349
N 1.1624 -0.0659 1.8005
H -2.0438 1.9349 -2.8848
C 0.3514 -1.0313 1.3536
C 0.2190 -2.2487 2.2347
H -1.4437 -0.3518 -2.1069
N 0.7078 1.2208 -0.1573

Vibrational wavenumbers, cm⁻¹: 27, 35, 111, 147, 173, 195, 223, 227, 262, 277, 307, 319, 374, 438, 510, 546, 559, 614, 628, 708, 729, 817, 858, 863, 906, 913, 937, 971, 981, 1005, 1043, 1123, 1135, 1136, 1156, 1178, 1210, 1228, 1279, 1326, 1348, 1378, 1398, 1399, 1414, 1431, 1455, 1486, 1493, 1500, 1508, 1512, 1528, 1608, 1648, 1672, 3038, 3040, 3046, 3050, 3104, 3114, 3117, 3126, 3132, 3203, 3498, 3581, 3804
Zero-point energy: 133.1 kcal/mol
Entropy at 298.15 K (vibrations below 60 cm^-1 counted as 60): 453.4 J/(mol K)
Rotational constants (GHz): 1.490, 0.597, 0.479

**CS(=O)(=O)[C@H](N)CN, C3H10N2O2S**

18
C3H10N2O2S
H -0.3371 2.4829 1.9990
S -0.8875 0.6193 0.7499
H 1.7471 -2.5807 -0.0819
N -1.1788 -0.8842 -1.4603
C 1.1039 -0.7225 -0.6297
H 1.7843 -0.0584 -0.0843
H -1.1429 -1.7940 -1.0172
H 1.1088 1.8145 1.1995
H 0.6832 -1.9111 0.9738
C -0.2334 -0.0168 -0.8291
H 1.5246 -0.8780 -1.6226
C 0.0625 2.0774 1.0724
N 0.9105 -2.0222 -0.0056
O -0.6195 -0.3204 1.8078
O -2.2415 1.0304 0.4978
H -0.0778 2.7853 0.2607
H -2.1169 -0.5105 -1.4060
H -0.0895 0.8890 -1.4244

Vibrational wavenumbers, cm⁻¹: 51, 174, 190, 198, 222, 287, 300, 323, 331, 379, 406, 491, 516, 618, 698, 776, 868, 872, 902, 965, 968, 996, 1079, 1148, 1164, 1209, 1235, 1312, 1347, 1357, 1358, 1401, 1434, 1463, 1463, 1503, 1645, 1655, 2995, 3044, 3063, 3091, 3167, 3177, 3503, 3519, 3599, 3616
Zero-point energy: 94.5 kcal/mol
Entropy at 298.15 K (vibrations below 60 cm^-1 counted as 60): 390.6 J/(mol K)
Rotational constants (GHz): 2.598, 1.445, 1.269